## Calculated bonds broken and formed (gas phase, 298.15 K, bond dissociation enthalpies in kcal/mol, machine-learned potential, ±0.5 kcal/mol)

COc1csc([N+](=O)[O-])n1 + N -> N[N+](=O)[O-] + COc1cscn1
Broken: N-C in COc1csc([N+](=O)[O-])n1 66.9, N-H in N 107.2
Formed: N-N in N[N+](=O)[O-] 51.5, C-H in COc1cscn1 112.2
ΔH = 174.1 - 163.7 = 10.4 kcal/mol